Vibrations of CN(C)[C@@H](C=O)CO, C5H11NO2 (computed, gas phase, harmonic):

Frequencies (harmonic, cm-1): 77, 101, 140, 208, 224, 247, 266, 279, 349, 389, 441, 518, 541, 621, 839, 882, 936, 1063, 1075, 1086, 1097, 1124, 1131, 1191, 1211, 1221, 1322, 1332, 1366, 1382, 1408, 1437, 1450, 1477, 1489, 1502, 1508, 1517, 1529, 1768, 2959, 2969, 2974, 3017, 3035, 3074, 3078, 3105, 3118, 3126, 3803
Zero-point energy: 102.9 kcal/mol
Entropy at 298.15 K (vibrations below 60 cm^-1 counted as 60): 391.6 J/(mol K)
Rotational constants (GHz): 2.907, 1.506, 1.204